Calculated positions (bohr) and forces (hartree/bohr, ±0.00018), one bond to hydrogen stretched or pressed. Atoms in the order of the SMILES, hydrogens last

molecule	bond	relaxed length (bohr)	length (bohr)	force on H, away from its neighbour (hartree/bohr)	energy above the relaxed shape (hartree)
O=C(CCCO)SCB(O)O	C3–H13	2.059	1.811	0.1243	0.0135

O=C(CCCO)SCB(O)O

atom	x (bohr)	y (bohr)	z (bohr)	Fx (hartree/bohr)	Fy (hartree/bohr)	Fz (hartree/bohr)
O1	0.667	-1.322	-0.143	0.0003	0.0004	-0.0007
C2	-1.079	0.139	-0.509	0.0014	-0.0018	0.0022
C3	-3.410	0.181	1.120	0.0896	-0.0522	0.0575
C4	-2.939	1.558	3.631	0.0020	-0.0009	0.0003
C5	-0.584	0.647	5.016	-0.0003	-0.0001	0.0000
O6	-0.481	-2.018	5.230	-0.0003	0.0004	0.0007
S7	-1.000	2.400	-2.914	0.0000	0.0002	-0.0001
C8	2.150	1.835	-4.072	-0.0004	-0.0003	-0.0008
B9	2.847	-1.067	-4.301	-0.0004	0.0002	0.0002
O10	1.154	-2.629	-5.464	-0.0001	0.0007	0.0000
O11	5.252	-1.719	-3.643	0.0004	0.0001	0.0001
H12	-3.913	-1.778	1.498	0.0015	-0.0007	0.0009
H13	-4.777	0.970	0.231	-0.0938	0.0546	-0.0605
H14	-4.594	1.266	4.819	-0.0005	-0.0002	0.0003
H15	-2.765	3.586	3.293	-0.0001	0.0002	-0.0001
H16	1.112	1.353	4.073	0.0000	0.0001	-0.0001
H17	-0.588	1.399	6.930	0.0001	0.0001	0.0005
H18	0.107	-2.632	3.622	0.0002	-0.0002	-0.0007
H19	2.195	2.708	-5.940	-0.0001	0.0000	0.0001
H20	3.492	2.824	-2.873	0.0004	0.0003	0.0004
H21	1.667	-4.358	-5.587	0.0001	-0.0006	0.0000
H22	5.673	-3.460	-3.889	0.0000	-0.0003	0.0000